Distorted molecules, calculated forces (eV/Å, ±0.009) and positions (Å). Atoms in the order of the SMILES, hydrogens last

# CC(=O)NC=C=CCC=O

Energy above the relaxed shape: 0.94 eV

C1: force (-0.03, 0.02, 0.00); at (1.32, 1.14, 3.43)
C2: force (0.01, 0.01, 0.03); at (0.86, 1.72, 2.11)
O3: force (0.00, 0.00, -0.01); at (0.68, 2.91, 1.95)
N4: force (0.00, 0.00, -0.06); at (0.66, 0.80, 1.11)
C5: force (0.00, -0.03, 0.04); at (0.27, 1.19, -0.17)
C6: force (-0.41, -0.19, -0.08); at (0.07, 0.34, -1.15)
C7: force (2.31, 0.11, -0.70); at (-0.13, -0.51, -2.12)
C8: force (-5.60, 1.91, 4.37); at (-1.30, -1.21, -2.55)
C9: force (1.05, -0.89, -1.01); at (-1.41, -2.65, -2.39)
O10: force (0.13, -0.78, 0.52); at (-0.42, -3.31, -2.18)
H11: force (0.01, 0.00, 0.00); at (2.33, 1.48, 3.62)
H12: force (0.00, 0.00, 0.00); at (0.68, 1.54, 4.22)
H13: force (0.00, -0.01, 0.00); at (1.29, 0.05, 3.45)
H14: force (0.00, -0.01, 0.00); at (0.82, -0.17, 1.29)
H15: force (0.00, 0.01, -0.01); at (0.15, 2.26, -0.29)
H16: force (0.60, 0.30, 0.18); at (0.70, -0.80, -2.76)
H17: force (-0.08, 0.33, -1.42); at (-1.83, -0.86, -3.40)
H18: force (2.05, -1.05, -2.07); at (-2.21, -0.82, -1.70)
H19: force (-0.05, 0.27, 0.21); at (-2.37, -3.15, -2.61)

# CS[C@H]1CC[C@H](C2CCC2)C1

Energy above the relaxed shape: 2.09 eV

C1: force (0.03, 0.05, 0.06); at (-0.73, 3.72, 1.63)
S2: force (-0.29, 0.29, -0.05); at (0.03, 2.27, 2.36)
C3: force (-2.53, 0.47, -0.44); at (1.01, 1.68, 0.96)
C4: force (9.80, 3.08, 1.39); at (1.61, 0.44, 1.45)
C5: force (-1.85, -1.88, -1.13); at (1.68, -0.63, 0.50)
C6: force (-0.72, -0.77, -1.14); at (0.23, -0.44, 0.07)
C7: force (-0.20, 0.04, -0.03); at (-0.20, -1.28, -1.11)
C8: force (-0.01, -0.02, -0.03); at (-1.69, -1.28, -1.53)
C9: force (0.01, 0.00, 0.01); at (-1.55, -2.78, -1.86)
C10: force (-0.02, 0.04, 0.00); at (-0.31, -2.82, -0.94)
C11: force (-0.63, 0.36, -0.64); at (0.16, 1.06, -0.17)
H12: force (-0.01, 0.00, 0.00); at (0.03, 4.44, 1.32)
H13: force (-0.01, 0.03, 0.00); at (-1.35, 4.18, 2.39)
H14: force (0.00, -0.02, -0.01); at (-1.35, 3.46, 0.78)
H15: force (0.42, -0.42, 0.16); at (1.59, 2.53, 0.60)
H16: force (-0.99, -0.64, 1.54); at (1.64, 0.25, 2.47)
H17: force (-3.05, -0.93, 0.17); at (2.97, 0.85, 1.50)
H18: force (-0.04, 0.01, 0.00); at (1.87, -1.60, 0.96)
H19: force (0.10, 0.41, 0.29); at (2.32, -0.54, -0.38)
H20: force (0.02, -0.02, -0.02); at (-0.42, -0.69, 0.93)
H21: force (0.01, 0.01, -0.01); at (0.43, -1.05, -1.97)
H22: force (-0.01, 0.00, -0.01); at (-1.99, -0.60, -2.33)
H23: force (0.01, 0.00, 0.00); at (-2.33, -1.12, -0.67)
H24: force (-0.01, -0.01, 0.00); at (-2.39, -3.43, -1.61)
H25: force (0.00, 0.00, -0.01); at (-1.27, -2.94, -2.90)
H26: force (0.01, -0.02, -0.01); at (0.54, -3.43, -1.23)
H27: force (0.00, 0.00, 0.01); at (-0.59, -3.07, 0.09)
H28: force (-0.02, -0.04, -0.08); at (-0.86, 1.45, -0.19)
H29: force (-0.02, -0.01, -0.02); at (0.62, 1.29, -1.13)

# COCC(=O)/C=C\[C@H](O)C(=O)O

Energy above the relaxed shape: 0.28 eV

C1: force (0.02, 0.00, -0.01); at (3.34, 0.39, 0.54)
O2: force (-0.03, 0.01, -0.03); at (2.77, -0.89, 0.74)
C3: force (-0.07, -0.02, 0.17); at (1.63, -0.82, 1.55)
C4: force (0.80, -0.24, -0.77); at (0.41, -0.26, 0.84)
O5: force (-0.02, -0.14, -0.42); at (-0.45, 0.32, 1.50)
C6: force (-6.15, 1.41, 2.62); at (0.37, -0.50, -0.65)
C7: force (2.14, -0.18, 0.20); at (-0.87, -0.50, -1.28)
C8: force (0.11, 0.02, 0.11); at (-2.26, -0.33, -0.75)
O9: force (0.05, 0.01, 0.02); at (-3.15, -1.06, -1.54)
C10: force (0.01, 0.03, 0.02); at (-2.67, 1.15, -0.78)
O11: force (0.01, -0.02, 0.01); at (-3.50, 1.54, -1.56)
O12: force (-0.02, -0.01, -0.01); at (-2.07, 1.95, 0.10)
H13: force (0.00, 0.00, 0.00); at (2.65, 1.07, 0.03)
H14: force (0.00, 0.00, 0.01); at (3.63, 0.84, 1.49)
H15: force (-0.01, 0.00, 0.00); at (4.23, 0.25, -0.08)
H16: force (0.03, -0.02, 0.02); at (1.79, -0.23, 2.45)
H17: force (0.01, 0.01, 0.01); at (1.38, -1.84, 1.85)
H18: force (3.24, -0.86, -1.88); at (1.21, -0.72, -1.13)
H19: force (-0.14, -0.02, -0.06); at (-0.85, -0.72, -2.34)
H20: force (-0.01, 0.00, 0.01); at (-2.31, -0.67, 0.29)
H21: force (0.01, 0.01, 0.00); at (-3.71, -0.40, -1.97)
H22: force (0.01, 0.00, -0.01); at (-1.49, 1.41, 0.67)

# CC(C)[C@H]1COC(=O)[C@H]1c1ccc(Cl)cc1

Energy above the relaxed shape: 0.51 eV

C1: force (-0.01, 0.01, -0.04); at (0.74, -2.94, -0.49)
C2: force (0.00, -0.03, -0.01); at (0.48, -1.45, -0.70)
C3: force (-0.03, -0.01, 0.02); at (0.84, -1.07, -2.13)
C4: force (0.01, 0.01, -0.03); at (-0.97, -1.11, -0.40)
C5: force (-0.01, 0.01, 0.02); at (-1.45, -1.59, 0.97)
O6: force (0.02, -0.02, 0.00); at (-2.58, -0.76, 1.30)
C7: force (0.01, 0.03, -0.02); at (-2.59, 0.36, 0.54)
O8: force (0.00, -0.01, 0.00); at (-3.45, 1.19, 0.63)
C9: force (-0.03, 0.00, 0.01); at (-1.36, 0.38, -0.36)
C10: force (-0.21, -0.33, 0.83); at (-0.31, 1.31, 0.22)
C11: force (0.87, 0.75, 0.12); at (0.42, 2.14, -0.62)
C12: force (0.08, -0.43, 2.74); at (1.41, 2.98, -0.13)
C13: force (-0.60, 0.58, -6.76); at (1.71, 2.98, 1.37)
Cl14: force (0.92, 0.69, 0.89); at (2.93, 4.00, 1.86)
C15: force (-0.48, -0.85, 2.67); at (0.95, 2.18, 2.10)
C16: force (-0.41, -0.25, -0.81); at (-0.05, 1.35, 1.59)
H17: force (0.00, 0.00, 0.02); at (0.56, -3.25, 0.54)
H18: force (0.01, 0.01, 0.02); at (0.10, -3.54, -1.14)
H19: force (0.00, 0.00, 0.00); at (1.78, -3.19, -0.72)
H20: force (0.00, 0.00, 0.00); at (1.12, -0.89, -0.01)
H21: force (0.02, 0.01, -0.01); at (1.89, -1.30, -2.34)
H22: force (0.00, 0.01, 0.01); at (0.22, -1.62, -2.84)
H23: force (0.01, 0.00, 0.00); at (0.70, 0.00, -2.31)
H24: force (0.00, 0.00, 0.01); at (-1.60, -1.58, -1.16)
H25: force (0.00, 0.01, 0.00); at (-1.79, -2.62, 0.98)
H26: force (0.00, 0.00, 0.00); at (-0.69, -1.46, 1.74)
H27: force (0.00, -0.01, 0.00); at (-1.66, 0.76, -1.33)
H28: force (0.01, 0.02, -0.02); at (0.20, 2.15, -1.68)
H29: force (0.07, 0.05, 0.10); at (1.98, 3.62, -0.79)
H30: force (-0.26, -0.28, 0.26); at (1.15, 2.21, 3.16)
H31: force (0.02, 0.02, 0.00); at (-0.63, 0.76, 2.28)

# N#CCC[C@H](O)[C@@H](O)Br

Energy above the relaxed shape: 0.61 eV

N1: force (-0.01, 0.03, 0.01); at (0.47, -3.86, -1.50)
C2: force (0.01, -0.06, 0.00); at (0.44, -2.98, -0.75)
C3: force (0.00, -0.12, -0.10); at (0.41, -1.85, 0.18)
C4: force (1.07, 0.40, 0.81); at (0.17, -0.53, -0.55)
C5: force (-8.91, -0.56, -4.81); at (0.31, 0.64, 0.48)
O6: force (1.46, 0.27, -0.03); at (-0.85, 0.43, 1.36)
C7: force (0.97, -0.23, 0.56); at (-0.05, 1.95, -0.31)
O8: force (0.36, -0.42, 0.31); at (-1.30, 2.03, -0.85)
Br9: force (-0.02, 0.16, 0.02); at (0.24, 3.40, 1.03)
H10: force (-0.01, 0.02, 0.01); at (-0.38, -2.02, 0.91)
H11: force (0.00, -0.02, -0.01); at (1.36, -1.83, 0.72)
H12: force (0.01, 0.35, 0.28); at (-0.79, -0.56, -1.06)
H13: force (0.02, -0.13, -0.10); at (0.94, -0.38, -1.30)
H14: force (5.27, 0.27, 2.93); at (1.16, 0.68, 0.93)
H15: force (-0.17, -0.01, 0.16); at (-0.77, 1.10, 2.04)
H16: force (-0.05, 0.09, -0.08); at (0.69, 2.15, -1.08)
H17: force (0.01, -0.03, 0.04); at (-1.91, 1.66, -0.21)

# COCCC(OC)(OC)C(F)F

Energy above the relaxed shape: 5.05 eV

C1: force (-13.12, -11.32, -3.17); at (-1.53, 3.55, -1.20)
O2: force (-2.42, 4.34, -1.66); at (-1.63, 2.31, -0.24)
C3: force (7.28, -1.67, -0.33); at (-0.59, 1.56, -0.43)
C4: force (0.31, -1.59, -5.01); at (-0.62, 0.42, 0.56)
C5: force (4.46, -2.13, -0.96); at (0.42, -0.63, 0.50)
O6: force (-4.00, 6.05, 3.60); at (0.37, -1.25, -0.83)
C7: force (0.28, -4.79, -3.75); at (1.13, -2.23, -1.13)
O8: force (-0.50, 2.53, -2.60); at (0.44, -1.66, 1.55)
C9: force (-3.68, -3.70, 4.15); at (-0.79, -2.19, 1.48)
C10: force (0.72, -1.10, -5.90); at (1.88, -0.11, 0.84)
F11: force (-1.64, 0.96, 0.80); at (2.86, -1.09, 0.91)
F12: force (-0.29, -0.07, 1.76); at (2.26, 0.55, -0.38)
H13: force (-0.44, 0.76, -0.15); at (-2.43, 4.04, -0.94)
H14: force (0.04, 1.21, 2.66); at (-1.58, 3.09, -2.32)
H15: force (12.68, 7.25, 2.33); at (-0.78, 3.98, -1.09)
H16: force (-2.38, -1.00, -0.68); at (0.49, 2.14, -0.20)
H17: force (-0.73, 0.74, 0.56); at (-0.38, 1.09, -1.45)
H18: force (-0.13, 2.64, 6.26); at (-0.51, 0.75, 1.45)
H19: force (-1.72, -0.99, 0.24); at (-1.55, -0.01, 0.38)
H20: force (0.74, 0.33, 1.47); at (0.66, -2.74, -2.05)
H21: force (3.23, 1.63, -1.43); at (2.09, -2.03, -1.38)
H22: force (-0.53, -2.18, 2.19); at (1.35, -2.91, -0.39)
H23: force (0.98, 0.06, -0.75); at (-1.28, -2.51, 0.56)
H24: force (1.19, -0.21, -0.29); at (-1.63, -1.61, 1.98)
H25: force (-0.66, 1.13, -1.14); at (-0.68, -3.13, 2.14)
H26: force (0.33, 1.11, 1.79); at (1.93, 0.59, 1.60)